# Tautomers (computed, isolated molecules, 298.15 K, from a machine-learned potential, ±0.5 kcal/mol)

{"tautomer_a": "CCC1CCCC(C(=O)OC)O1", "tautomer_b": "CCC1CCCC(=C(O)OC)O1", "delta_h_a_to_b_kcal_per_mol": 23.3, "delta_g_a_to_b_kcal_per_mol": 23.0, "b_at_equilibrium": "<1"}